Computed electron affinities of radicals (isolated molecules, 298.15 K, ±3 kJ/mol):

{"radical": "C[N]c1cc(Br)c(SC)c(Cl)c1C(C)(CCl)CC(CO)C(=O)O", "anion": "C[N-]c1cc(Br)c(SC)c(Cl)c1C(C)(CCl)CC(CO)C(=O)O", "electron_affinity_kj_per_mol": 324}
{"radical": "CNc1cc(Br)c(SC)c(Cl)c1C(C)(CCl)C[C](CO)C(=O)O", "anion": "CNc1cc(Br)c(SC)c(Cl)c1C(C)(CCl)C[C-](CO)C(=O)O", "electron_affinity_kj_per_mol": 253}
{"radical": "CNc1cc(Br)c(SC)c(Cl)c1C(C)(CCl)CC(CO)C([O])=O", "anion": "CNc1cc(Br)c(SC)c(Cl)c1C(C)(CCl)CC(CO)C(=O)[O-]", "electron_affinity_kj_per_mol": 446}
{"radical": "C[N]c1cc(Br)nnn1", "anion": "C[N-]c1cc(Br)nnn1", "electron_affinity_kj_per_mol": 306}
{"radical": "C[N]c1cc(C#COC)cnc1NN", "anion": "C[N-]c1cc(C#COC)cnc1NN", "electron_affinity_kj_per_mol": 183}
{"radical": "CNc1cc(C#COC)cnc1[N]N", "anion": "CNc1cc(C#COC)cnc1[N-]N", "electron_affinity_kj_per_mol": 147}
{"radical": "CNc1cc(C#COC)cnc1N[NH]", "anion": "CNc1cc(C#COC)cnc1N[NH-]", "electron_affinity_kj_per_mol": 113}
{"radical": "C[N]c1cc(C(=O)Nc2ccccc2)sc1N", "anion": "C[N-]c1cc(C(=O)Nc2ccccc2)sc1N", "electron_affinity_kj_per_mol": 154}
{"radical": "CNc1cc(C(=O)[N]c2ccccc2)sc1N", "anion": "CNc1cc(C(=O)[N-]c2ccccc2)sc1N", "electron_affinity_kj_per_mol": 278}
{"radical": "CNc1cc(C(=O)Nc2ccccc2)sc1[NH]", "anion": "CNc1cc(C(=O)Nc2ccccc2)sc1[NH-]", "electron_affinity_kj_per_mol": 186}